Computed conformers (isolated molecules, atoms numbered as in the SMILES, hydrogens last, ±0.1 kcal/mol)

Cc1cnncc1N(C(=O)Nc1ccccc1)C(F)F

conformer,shape,energy above the lowest (kcal/mol)
1,C6-C7-N8-C9 -111°; C7-N8-C9-O10 -166°; N8-C9-N11-C12 -176°; C9-N11-C12-C13 -180°; C7-N8-C18-F19 -60°,0.00
2,C6-C7-N8-C9 -108°; C7-N8-C9-O10 -168°; N8-C9-N11-C12 -177°; C9-N11-C12-C13 -1°; C7-N8-C18-F19 -61°,0.01
3,C6-C7-N8-C9 -117°; C7-N8-C9-O10 4°; N8-C9-N11-C12 -176°; C9-N11-C12-C13 -178°; C7-N8-C18-F19 134°,2.36

Cc1cnncc1NCC1CCCCCC1

conformer,shape,energy above the lowest (kcal/mol)
1,C6-C7-N8-C9 -15°; C7-N8-C9-C10 -68°; N8-C9-C10-C11 170°,0.00
2,C6-C7-N8-C9 19°; C7-N8-C9-C10 66°; N8-C9-C10-C11 53°,0.02
3,C6-C7-N8-C9 18°; C7-N8-C9-C10 67°; N8-C9-C10-C11 57°,0.07
4,C6-C7-N8-C9 -15°; C7-N8-C9-C10 -179°; N8-C9-C10-C11 166°,0.60
5,C6-C7-N8-C9 -15°; C7-N8-C9-C10 180°; N8-C9-C10-C11 173°,0.71

Cc1cnncc1NCn1ncnn1

conformer,shape,energy above the lowest (kcal/mol)
1,C6-C7-N8-C9 -18°; C7-N8-C9-N10 -63°; N8-C9-N10-N11 -56°,0.00
2,C6-C7-N8-C9 -16°; C7-N8-C9-N10 -66°; N8-C9-N10-N11 112°,0.19
3,C6-C7-N8-C9 16°; C7-N8-C9-N10 68°; N8-C9-N10-N11 -105°,0.23

Cc1cnncc1S(=O)(=O)c1nc[nH]n1

conformer,shape,energy above the lowest (kcal/mol)
1,C6-C7-S8-O9 151°; C7-S8-C11-N12 -68°,0.00
2,C6-C7-S8-O9 146°; C7-S8-C11-N12 72°,0.31

Cc1cnnn1[C@H](C1CC1)[N+](=O)[O-]

conformer,shape,energy above the lowest (kcal/mol)
1,N5-N6-C7-C8 -140°; N6-C7-C8-C9 80°; N6-C7-N11-O12 -148°,0.00
2,N5-N6-C7-C8 17°; N6-C7-C8-C9 92°; N6-C7-N11-O12 -147°,0.20
3,N5-N6-C7-C8 -138°; N6-C7-C8-C9 -175°; N6-C7-N11-O12 -152°,1.11
4,N5-N6-C7-C8 15°; N6-C7-C8-C9 -157°; N6-C7-N11-O12 33°,1.98
5,N5-N6-C7-C8 -99°; N6-C7-C8-C9 49°; N6-C7-N11-O12 -47°,2.28

Cc1cnnnc1/C(Cl)=N/O

conformer,shape,energy above the lowest (kcal/mol)
1,N6-C7-C8-Cl9 0°; C8-N10-O11-H16 180°,0.00
2,N6-C7-C8-Cl9 -12°; C8-N10-O11-H16 0°,0.02
3,N6-C7-C8-Cl9 115°; C8-N10-O11-H16 -179°,1.35